Conformers (computed, gas phase, atoms numbered as in the SMILES, hydrogens last, ±0.1 kcal/mol)

**C=C(C)[C@@H]1C(=O)OC[C@H]1O**

| conformer | shape | energy above the lowest (kcal/mol) |
| --- | --- | --- |
| 1 | C1-C2-C4-C5 -138°; C8-C9-O10-H20 177° | 0.00 |
| 2 | C1-C2-C4-C5 104°; C8-C9-O10-H20 175° | 1.31 |
| 3 | C1-C2-C4-C5 106°; C8-C9-O10-H20 -64° | 1.52 |
| 4 | C1-C2-C4-C5 18°; C8-C9-O10-H20 -79° | 2.41 |

**C=C(C)[C@@H]1C(=O)OC[C@@H]1[SiH3]**

| conformer | shape | energy above the lowest (kcal/mol) |
| --- | --- | --- |
| 1 | C1-C2-C4-C5 -137° | 0.00 |
| 2 | C1-C2-C4-C5 14° | 0.71 |
| 3 | C1-C2-C4-C5 95° | 1.24 |
| 4 | C1-C2-C4-C5 -146° | 1.70 |